A relaxed molecule, calculated positions (Å). Atoms in no particular order

atom x y z
H1 -3.353 0.379 0.030
H2 1.080 -2.048 0.813
O3 -0.604 2.264 -1.186
O4 3.141 -0.303 -0.822
C5 0.048 1.256 -1.048
H6 0.004 1.657 1.559
C7 0.816 -1.028 -1.085
C8 -0.437 -0.159 -0.838
H9 0.824 -1.312 -2.142
P10 -1.207 -0.383 0.857
H11 -2.310 1.771 0.389
H12 -1.241 -0.371 -1.542
C13 1.019 -2.280 -0.250
H14 0.918 0.177 1.931
H15 1.950 -2.759 -0.543
C16 1.970 -0.049 -0.942
H17 -3.081 0.850 1.706
H18 0.197 -2.977 -0.393
H19 -0.471 0.623 2.915
C20 -2.614 0.781 0.723
C21 -0.075 0.625 1.900
N22 1.433 1.225 -1.005
H23 1.997 2.059 -1.026

Bonds of each atom but hydrogen, with their lengths:
O3: C5 1.208
O4: C16 1.204
C5: O3 1.208, C8 1.510, N22 1.386
C7: C8 1.545, H9 1.095, C13 1.519, C16 1.520
C8: C5 1.510, C7 1.545, P10 1.875, H12 1.089
P10: C8 1.875, C20 1.831, C21 1.840
C13: H2 1.090, C7 1.519, H15 1.087, H18 1.087
C16: O4 1.204, C7 1.520, N22 1.384
C20: H1 1.090, P10 1.831, H11 1.088, H17 1.090
C21: H6 1.090, P10 1.840, H14 1.090, H19 1.090
N22: C5 1.386, C16 1.384, H23 1.007

Double bonds: O3=C5, O4=C16

SMILES: C[C@@H]1C(=O)NC(=O)[C@@H]1P(C)C

Atoms in the order of the SMILES: C13, C7, C16, O4, N22, C5, O3, C8, P10, C20, C21